Enthalpies of isomers, computed (gas phase, 298.15 K):

C4H9NOS (±0.17 kcal/mol)

| isomer | relative enthalpy (kcal/mol) |
| --- | --- |
| NCC/C(O)=C\S | 1.6 |
| NCC/C(O)=C/S | 0.0 |

C10H17NO2 (±0.2 kcal/mol)

| isomer | relative enthalpy (kcal/mol) |
| --- | --- |
| O=C(O)[C@@]12CCCC[C@@H]1CCNC2 | 0.8 |
| O=C(O)[C@@]12CCCC[C@H]1CCNC2 | 0.0 |

C6H8N3O2P (±0.5 kcal/mol)

| isomer | relative enthalpy (kcal/mol) |
| --- | --- |
| CP(C)c1nnccc1[N+](=O)[O-] | 58.2 |
| CP(C)COc1onnc1C#N | 26.9 |
| CP(C)c1oc(C#N)nc1NO | 21.4 |
| CP(C)c1nnncc1C(=O)O | 0.0 |

C11H13F2N5O3 (±0.9 kcal/mol)

| isomer | relative enthalpy (kcal/mol) |
| --- | --- |
| O=[N+]([O-])c1cc(F)c(F)c(/N=N/[C@@H]2CC[C@@H](NO)NC2)c1 | 51.0 |
| C#CN(C(=O)Nc1conn1)[C@@H]1CNC[C@@H](F)[C@@]1(F)OC | 0.0 |

C3H4BrNO2 (±0.17 kcal/mol)

| isomer | relative enthalpy (kcal/mol) |
| --- | --- |
| O=CC/C(Br)=N\O | 2.8 |
| O=CC/C(Br)=N/O | 0.0 |

C4H6N2O2S (±0.4 kcal/mol)

| isomer | relative enthalpy (kcal/mol) |
| --- | --- |
| CS(=O)(=O)[C@@H]1CN1C#N | 56.0 |
| CS(=O)(=O)C(=N)CC#N | 29.2 |
| N#C[C@@](N)(CS)C(=O)O | 1.5 |
| N#C[C@@](O)(CS)C(N)=O | 0.0 |